Bonds broken and formed (calculated, gas phase, 298.15 K, bond dissociation enthalpies in kJ/mol, ±3 kJ/mol)

N#CCC(O)(O)Cc1ccc(Cl)cc1 + ammonia (N) → NCl + N#CCC(O)(O)Cc1ccccc1
Broken: Cl-C in N#CCC(O)(O)Cc1ccc(Cl)cc1 405.7, N-H in ammonia (N) 448.6
Formed: Cl-N in NCl 256.4, C-H in N#CCC(O)(O)Cc1ccccc1 472.8
ΔH = 854.3 - 729.2 = 125.1 kJ/mol